Calculated deprotonation enthalpies (gas phase, 298.15 K, machine-learned potential, ±2 kJ/mol):

CC1CC(Cl)OC1=O

ion formed	atom	deprotonation enthalpy (kJ/mol)
C[C-]1CC(Cl)OC1=O	C	1500.3

CCC1CC(C)C(=O)O1

ion formed	atom	deprotonation enthalpy (kJ/mol)
CCC1C[C-](C)C(=O)O1	C	1545.6

CCC1CC(N)OC1=O

ion formed	atom	deprotonation enthalpy (kJ/mol)
CC[C-]1CC(N)OC1=O	C	1533.8

CCC1CC(O)OC1=O

ion formed	atom	deprotonation enthalpy (kJ/mol)
CC[C-]1CC(O)OC1=O	C	1524.9

CCC1CC(S)OC1=O

ion formed	atom	deprotonation enthalpy (kJ/mol)
CCC1CC([S-])OC1=O	S	1412.8
CC[C-]1CC(S)OC1=O	C	1517.1

CCC1CCC(=O)O1

ion formed	atom	deprotonation enthalpy (kJ/mol)
CCC1C[CH-]C(=O)O1	C	1546.3